Computed positions (bohr), relaxed molecules. Atoms in no particular order

| atom | x (bohr) | y (bohr) | z (bohr) |
| --- | --- | --- | --- |
| H1 | -2.673 | -0.002 | 4.371 |
| C2 | 3.642 | -1.639 | -0.054 |
| H3 | 3.991 | 0.670 | -3.324 |
| C4 | 5.308 | -2.687 | 1.543 |
| H5 | 6.786 | -4.089 | -3.470 |
| H6 | -0.321 | 0.599 | -2.484 |
| C7 | -3.030 | 1.255 | 0.492 |
| N8 | -7.752 | 3.109 | 2.160 |
| C9 | -0.604 | 0.340 | -0.473 |
| H10 | -4.189 | 2.790 | -3.097 |
| H11 | 2.670 | -2.290 | -3.901 |
| C12 | 1.224 | -0.739 | 0.921 |
| H13 | -6.798 | 1.686 | 5.646 |
| H14 | -8.281 | 4.356 | -1.477 |
| H15 | 0.943 | -0.978 | 2.937 |
| N16 | 6.574 | -2.221 | -3.805 |
| H17 | 7.121 | -3.378 | 0.911 |
| C18 | -6.988 | 3.382 | -0.226 |
| H19 | 4.873 | -2.871 | 3.530 |
| C20 | 4.163 | -1.332 | -2.847 |
| C21 | -4.688 | 2.503 | -1.135 |
| C22 | -3.831 | 0.959 | 2.992 |
| H23 | 8.018 | -1.329 | -2.930 |
| C24 | -6.162 | 1.904 | 3.715 |

Bonds of each atom but hydrogen, with their lengths:
C2: C4 2.535, C12 2.758, C20 2.858
C4: C2 2.535, H17 2.041, H19 2.042
C7: C9 2.767, C21 2.637, C22 2.642
N8: C18 2.520, C24 2.529
C9: H6 2.047, C7 2.767, C12 2.540
C12: C2 2.758, C9 2.540, H15 2.049
N16: H5 1.910, C20 2.742, H23 1.910
C18: N8 2.520, H14 2.046, C21 2.625
C20: C2 2.858, H3 2.065, H11 2.063, N16 2.742
C21: C7 2.637, H10 2.045, C18 2.625
C22: H1 2.041, C7 2.642, C24 2.617
C24: N8 2.529, H13 2.045, C22 2.617

Double bonds: C2=C4, C9=C12
Aromatic bonds: C7:C21, C7:C22, N8:C18, N8:C24, C18:C21, C22:C24

C12=C9 E: C2 and C7 on opposite sides

SMILES: C=C(/C=C/c1ccncc1)CN

Atoms in the order of the SMILES: C4, C2, C12, C9, C7, C22, C24, N8, C18, C21, C20, N16

---

| atom | x (bohr) | y (bohr) | z (bohr) |
| --- | --- | --- | --- |
| H1 | -2.529 | -0.882 | -6.103 |
| H2 | 2.159 | -2.382 | -3.041 |
| H3 | 3.670 | 0.175 | 2.937 |
| C4 | 0.281 | 1.773 | -5.363 |
| C5 | 2.961 | 0.666 | 4.806 |
| C6 | -0.712 | 3.428 | 2.167 |
| H7 | -0.265 | -4.465 | -3.945 |
| P8 | -0.465 | 1.194 | 4.797 |
| H9 | 0.380 | 2.854 | 0.516 |
| H10 | -0.009 | 5.255 | 2.802 |
| H11 | 0.443 | -1.549 | -7.470 |
| H12 | 3.893 | 2.387 | 5.443 |
| H13 | -3.513 | -1.665 | 2.877 |
| N14 | 0.946 | 3.812 | -4.961 |
| C15 | -1.492 | -1.752 | 3.242 |
| H16 | -2.682 | 3.651 | 1.617 |
| C17 | 0.160 | -2.497 | -3.507 |
| H18 | 3.433 | -0.838 | 6.131 |
| C19 | -0.498 | -0.849 | -5.779 |
| O20 | -3.488 | -0.878 | -1.354 |
| O21 | -0.181 | -2.328 | 0.913 |
| C22 | -1.402 | -1.780 | -1.230 |
| H23 | -1.092 | -3.330 | 4.500 |

Bonds of each atom but hydrogen, with their lengths:
C4: N14 2.182, C19 2.767
C5: H3 2.058, P8 3.466, H12 2.058, H18 2.059
C6: P8 3.460, H9 2.061, H10 2.058, H16 2.057
P8: C5 3.466, C6 3.460, C15 3.486
N14: C4 2.182
C15: P8 3.486, H13 2.056, O21 2.734, H23 2.057
C17: H2 2.056, H7 2.060, C19 2.883, C22 2.853
C19: H1 2.057, C4 2.767, H11 2.058, C17 2.883
O20: C22 2.276
O21: C15 2.734, C22 2.527
C22: C17 2.853, O20 2.276, O21 2.527

Double bond: O20=C22
Triple bond: C4#N14

SMILES: CP(C)COC(=O)CCC#N

Atoms in the order of the SMILES: C6, P8, C5, C15, O21, C22, O20, C17, C19, C4, N14